# Dissociation curves (calculated, isolated molecules, molecules kept rigid in the shapes that they have in contact, zero with the same shapes far apart, machine-learned potential, ±0.004 eV)

## CC(=S)OCCl and CNC (dimethylamine), C···N

distance (Å)	energy (eV)
2.93	-0.190
3.13	-0.297
3.33	-0.322
3.53	-0.307
3.73	-0.276
4.03	-0.222
4.33	-0.173
4.83	-0.112
5.33	-0.072
6.33	-0.032
7.33	-0.016
9.33	-0.005

## CS[C@@H](O)S and COC (dimethyl ether), H···O

distance (Å)	energy (eV)
1.40	-0.133
1.60	-0.362
1.80	-0.411
2.00	-0.385
2.20	-0.335
2.50	-0.256
2.80	-0.190
3.30	-0.115
3.80	-0.071
4.80	-0.031
5.80	-0.014
7.80	-0.005

## N#CCN=C=N and CC#N (acetonitrile), H···N

distance (Å)	energy (eV)
1.66	-0.212
1.86	-0.361
2.06	-0.396
2.26	-0.377
2.46	-0.337
2.76	-0.269
3.06	-0.209
3.56	-0.135
4.06	-0.088
5.06	-0.039
6.06	-0.018
8.06	-0.004

## CC#CB(O)O and Clc1ccccc1 (chlorobenzene), H···Cl

distance (Å)	energy (eV)
2.04	-0.067
2.24	-0.153
2.44	-0.171
2.64	-0.161
2.84	-0.140
3.14	-0.106
3.44	-0.077
3.94	-0.045
4.44	-0.027
5.44	-0.010
6.44	-0.004
8.44	-0.001

## O[C@@H](Cl)CCl and CSC (dimethyl sulfide), Cl···S

distance (Å)	energy (eV)
3.60	-0.150
3.80	-0.210
4.00	-0.224
4.20	-0.215
4.40	-0.194
4.70	-0.157
5.00	-0.122
5.50	-0.077
6.00	-0.049
7.00	-0.020
8.00	-0.009
10.00	-0.003

## O=CS and Cc1ccccc1 (toluene), S···C

distance (Å)	energy (eV)
3.44	-0.129
3.64	-0.216
3.84	-0.237
4.04	-0.225
4.24	-0.199
4.54	-0.156
4.84	-0.118
5.34	-0.073
5.84	-0.046
6.84	-0.019
7.84	-0.010
9.84	-0.003